**Computed reaction thermochemistry (isolated molecules, 298.15 K, ±0.03 eV)**

reaction: type; reaction enthalpy (eV); ΔG (eV)
- NCCNc1cccc(Br)c1 + O[N+](=O)[O-] = NCCNc1cc(Br)ccc1[N+](=O)[O-] + O: nitration of the aromatic ring with nitric acid; -1.351; -1.281
- NCCNc1cccc(Br)c1 + ClCl = NCC(Cl)Nc1cccc(Br)c1 + Cl: chlorination of a saturated carbon; -1.416; -1.383
- NCCNc1cccc(Br)c1 + O[N+](=O)[O-] = NCCNc1cc(Br)cc([N+](=O)[O-])c1 + O: nitration of the aromatic ring with nitric acid; -1.319; -1.255
- NCCNc1cccc(Br)c1 + C = CCNc1cccc(Br)c1 + CN: exchange of groups with methane; 0.279; 0.178
- OCNc1cccnc1 + O[N+](=O)[O-] = O=[N+]([O-])c1ccc(NCO)cn1 + O: nitration of the aromatic ring with nitric acid; -1.326; -1.267
- OCNc1cccnc1 + ClCl = OC(Cl)Nc1cccnc1 + Cl: chlorination of a saturated carbon; -1.428; -1.397
- OCNc1cccnc1 = O=CNc1cccnc1 + [H][H]: loss of hydrogen from the alcohol; 0.167; -0.196
- OCNc1cccnc1 + ClCl = OCNc1cccnc1Cl + Cl: chlorination of the aromatic ring; -1.440; -1.408
- O=C(O)c1c[nH]c(Cl)n1 + C = Cc1c[nH]c(Cl)n1 + O=CO: exchange of groups with methane; 0.373; 0.263
- O=C(O)c1c[nH]c(Cl)n1 + CN = CNC(=O)c1c[nH]c(Cl)n1 + O: condensation of the acid with methylamine; -0.438; -0.427
- O=C(O)c1c[nH]c(Cl)n1 = Clc1ncc[nH]1 + O=C=O: loss of carbon dioxide; -0.156; -0.625
- O=C(O)c1c[nH]c(Cl)n1 + O[N+](=O)[O-] = O=C(O)c1nc(Cl)[nH]c1[N+](=O)[O-] + O: nitration of the aromatic ring with nitric acid; -0.792; -0.737
- CN(CCN)C(=O)CCl + ClCl = CN(CCN)C(=O)C(Cl)Cl + Cl: chlorination of a saturated carbon; -1.039; -1.007
- CN(CCN)C(=O)CCl + O = CN(CCN)C(=O)CO + Cl: exchange of chlorine for hydroxyl; 0.039; 0.101
- CN(CCN)C(=O)CCl + ClCl = NCCN(CCl)C(=O)CCl + Cl: chlorination of a saturated carbon; -1.334; -1.265
- CN(CCN)C(=O)CCl + C = CCN(C)C(=O)CCl + CN: exchange of groups with methane; 0.255; 0.162
- NC(=O)c1cccc(C(F)(F)F)n1 + O[N+](=O)[O-] = NC(=O)c1ccc([N+](=O)[O-])c(C(F)(F)F)n1 + O: nitration of the aromatic ring with nitric acid; -0.850; -0.782
- NC(=O)c1cccc(C(F)(F)F)n1 + ClCl = NC(=O)c1ccc(Cl)c(C(F)(F)F)n1 + Cl: chlorination of the aromatic ring; -1.091; -1.063
- NC(=O)c1cccc(C(F)(F)F)n1 + ClCl = NC(=O)c1nc(C(F)(F)F)ccc1Cl + Cl: chlorination of the aromatic ring; -0.983; -0.958
- CCCC(=O)ON=CN(C)C + C = CC(=O)ON=CN(C)C + CCC: exchange of groups with methane; 0.124; 0.046
- CCCC(=O)ON=CN(C)C + [H][H] = CCCC(=O)ONCN(C)C: hydrogenation of the C=N bond; -0.548; -0.138
- CCCC(=O)ON=CN(C)C + ClCl = CC(Cl)CC(=O)ON=CN(C)C + Cl: chlorination of a saturated carbon; -1.360; -1.330
- CCCC(=O)ON=CN(C)C + ClCl = CCCC(=O)ON=CN(C)CCl + Cl: chlorination of a saturated carbon; -1.371; -1.331
- NCCN(C=O)CCCl + C = CCN(C=O)CCN + CCl: exchange of groups with methane; 0.164; 0.129
- NCCN(C=O)CCCl + OO = NCCN(CCCl)C(=O)O + O: oxidation of the C(=O)-H group with hydrogen peroxide; -3.565; -3.502
- NCCN(C=O)CCCl + ClCl = NCCN(C=O)CC(Cl)Cl + Cl: chlorination of a saturated carbon; -1.217; -1.146
- NCCN(C=O)CCCl + C = CCN + CN(C=O)CCCl: exchange of groups with methane; 0.189; 0.107
- CC(C)CC(=O)N(C)CF + ClCl = CC(C)CC(=O)N(CF)CCl + Cl: chlorination of a saturated carbon; -1.263; -1.229
- CC(C)CC(=O)N(C)CF + O = CC(C)CC(=O)O + CNCF: hydrolysis of the C(=O)-N bond; 0.083; 0.024
- CC(C)CC(=O)N(C)CF + ClCl = CC(C)C(Cl)C(=O)N(C)CF + Cl: chlorination of a saturated carbon; -1.192; -1.169
- CC(C)CC(=O)N(C)CF + C = CC(=O)N(C)CF + CC(C)C: exchange of groups with methane; 0.103; 0.028
- CN(C)c1nccc(CN)n1 + O[N+](=O)[O-] = CN(C)c1nc(CN)cc([N+](=O)[O-])n1 + O: nitration of the aromatic ring with nitric acid; -1.255; -1.203
- CN(C)c1nccc(CN)n1 + ClCl = CN(C)c1nc(Cl)cc(CN)n1 + Cl: chlorination of the aromatic ring; -1.384; -1.363
- CN(C)c1nccc(CN)n1 + ClCl = CN(C)c1nccc(C(N)Cl)n1 + Cl: chlorination of a saturated carbon; -1.484; -1.440
- CN(C)c1nccc(CN)n1 + ClCl = CN(CCl)c1nccc(CN)n1 + Cl: chlorination of a saturated carbon; -1.402; -1.336
- O=[N+]([O-])c1ccc2cc(Cl)oc2c1 + 3 [H][H] = Nc1ccc2cc(Cl)oc2c1 + 2 O: reduction of the nitro group with hydrogen; -4.728; -4.593
- O=[N+]([O-])c1ccc2cc(Cl)oc2c1 + ClCl = O=[N+]([O-])c1ccc2cc(Cl)oc2c1Cl + Cl: chlorination of the aromatic ring; -0.878; -0.859
- O=[N+]([O-])c1ccc2cc(Cl)oc2c1 + O[N+](=O)[O-] = O=[N+]([O-])c1ccc2c([N+](=O)[O-])c(Cl)oc2c1 + O: nitration of the aromatic ring with nitric acid; -0.992; -0.931
- O=[N+]([O-])c1ccc2cc(Cl)oc2c1 + ClCl = O=[N+]([O-])c1cc(Cl)c2cc(Cl)oc2c1 + Cl: chlorination of the aromatic ring; -1.214; -1.193
- CC(=O)n1ncnc1O + CO = COC(C)(O)n1ncnc1O: addition of methanol to the carbonyl group; -0.096; 0.473
- CC(=O)n1ncnc1O + O[N+](=O)[O-] = CC(=O)n1nc([N+](=O)[O-])nc1O + O: nitration of the aromatic ring with nitric acid; -0.886; -0.833
- CC(=O)n1ncnc1O + O = CC(O)(O)n1ncnc1O: hydration of the carbonyl group; 0.137; 0.634
- CC(=O)n1ncnc1O + ClCl = O=C(CCl)n1ncnc1O + Cl: chlorination of a saturated carbon; -0.944; -0.919
- COC(=O)c1cc(S(C)(=O)=O)oc1C + ClCl = COC(=O)c1c(C)oc(S(C)(=O)=O)c1Cl + Cl: chlorination of the aromatic ring; -0.914; -0.890
- COC(=O)c1cc(S(C)(=O)=O)oc1C + ClCl = Cc1oc(S(C)(=O)=O)cc1C(=O)OCCl + Cl: chlorination of a saturated carbon; -1.155; -1.121
- COC(=O)c1cc(S(C)(=O)=O)oc1C + ClCl = COC(=O)c1cc(S(C)(=O)=O)oc1CCl + Cl: chlorination of a saturated carbon; -1.057; -1.018